**Bond dissociation enthalpies, calculated (gas phase, 298.15 K, machine-learned potential, ±0.02 eV)**

CCCNS(=O)(=O)CNC(C)=O

bond  radicals formed                                   bond dissociation enthalpy (eV)
N-H   CCCNS(=O)(=O)C[N]C(C)=O + hydrogen atom, [H]      4.802
N-H   CCC[N]S(=O)(=O)CNC(C)=O + hydrogen atom, [H]      4.445
C-H   [CH2]CCNS(=O)(=O)CNC(C)=O + hydrogen atom, [H]    4.427
C-N   [CH2]S(=O)(=O)NCCC + CC([NH])=O                   4.315
C-H   C[CH]CNS(=O)(=O)CNC(C)=O + hydrogen atom, [H]     4.304
C-N   CCCNS(=O)(=O)C[NH] + acetyl radical, C[C]=O       4.294
C-H   [CH2]C(=O)NCS(=O)(=O)NCCC + hydrogen atom, [H]    4.271
C-H   CCCNS(=O)(=O)[CH]NC(C)=O + hydrogen atom, [H]     4.144
C-H   CC[CH]NS(=O)(=O)CNC(C)=O + hydrogen atom, [H]     4.132
C-N   [CH2]CC + CC(=O)NCS([NH])(=O)=O                   3.954
C-C   methyl radical, [CH3] + [CH2]CNS(=O)(=O)CNC(C)=O  3.941
C-C   CCCNS(=O)(=O)CN[C]=O + methyl radical, [CH3]      3.911
C-C   ethyl radical, [CH2]C + [CH2]NS(=O)(=O)CNC(C)=O   3.707
N-S   CCC[NH] + CC(=O)NC[S](=O)=O                       3.281
C-S   CCCN[S](=O)=O + [CH2]NC(C)=O                      3.008

O=C(CBr)c1ccccc1

bond  radicals formed                           bond dissociation enthalpy (eV)
C-H   O=C(CBr)c1c[c]ccc1 + hydrogen atom, [H]   4.897
C-H   O=C(CBr)c1cc[c]cc1 + hydrogen atom, [H]   4.896
C-H   O=C(CBr)c1[c]cccc1 + hydrogen atom, [H]   4.854
C-C   O=[C]CBr + phenyl radical, [c]1ccccc1     4.212
C-H   O=C([CH]Br)c1ccccc1 + hydrogen atom, [H]  3.987
C-C   O=[C]c1ccccc1 + [CH2]Br                   3.521
C-Br  [CH2]C(=O)c1ccccc1 + bromine atom, [Br]   2.714

CC(C)C(C)(N)O

bond  radicals formed                         bond dissociation enthalpy (eV)
O-H   CC(C)C(C)(N)[O] + hydrogen atom, [H]    4.517
C-H   [CH2]C(N)(O)C(C)C + hydrogen atom, [H]  4.423
N-H   CC(C)C(C)([NH])O + hydrogen atom, [H]   4.417
C-H   [CH2]C(C)C(C)(N)O + hydrogen atom, [H]  4.381
C-H   C[C](C)C(C)(N)O + hydrogen atom, [H]    4.189
C-O   C[C](N)C(C)C + hydroxyl radical, [OH]   4.097
C-N   C[C](O)C(C)C + amino radical, [NH2]     3.805
C-C   methyl radical, [CH3] + C[CH]C(C)(N)O   3.796
C-C   CC(C)[C](N)O + methyl radical, [CH3]    3.702
C-C   isopropyl radical, C[CH]C + C[C](N)O    3.593